Bond dissociation enthalpies (computed, gas phase, 298.15 K, machine-learned potential, ±2 kJ/mol):

C=CN1CCOC(C(C)=O)C1:

bond	radicals formed	bond dissociation enthalpy (kJ/mol)
C-C	C=CN1C[CH]OCC1 + acetyl radical, C[C]=O	339
C-H	C=CN1CCO[C](C(C)=O)C1 + hydrogen atom, [H]	356
C-C	C=CN1CCOC([C]=O)C1 + methyl radical, [CH3]	360
C-H	C=CN1[CH]C(C(C)=O)OCC1 + hydrogen atom, [H]	384
C-H	C=CN1[CH]COC(C(C)=O)C1 + hydrogen atom, [H]	388
C-H	[CH2]C(=O)C1CN(C=C)CCO1 + hydrogen atom, [H]	400
C-N	vinyl radical, [CH]=C + CC(=O)C1C[N]CCO1	405
C-H	C=CN1C[CH]OC(C(C)=O)C1 + hydrogen atom, [H]	408
C-H	C=[C]N1CCOC(C(C)=O)C1 + hydrogen atom, [H]	451
C-H	[CH]=CN1CCOC(C(C)=O)C1 + hydrogen atom, [H]	470

C=CN1CCOC(C(C)C)C1:

bond	radicals formed	bond dissociation enthalpy (kJ/mol)
C-C	C=CN1C[CH]OCC1 + isopropyl radical, C[CH]C	365
C-C	C=CN1CCOC([CH]C)C1 + methyl radical, [CH3]	372
C-H	C=CN1[CH]C(C(C)C)OCC1 + hydrogen atom, [H]	385
C-H	C=CN1[CH]COC(C(C)C)C1 + hydrogen atom, [H]	385
C-H	C=CN1CCO[C](C(C)C)C1 + hydrogen atom, [H]	403
C-N	vinyl radical, [CH]=C + CC(C)C1C[N]CCO1	404
C-H	C=CN1C[CH]OC(C(C)C)C1 + hydrogen atom, [H]	406
C-H	C=CN1CCOC([C](C)C)C1 + hydrogen atom, [H]	408
C-H	[CH2]C(C)C1CN(C=C)CCO1 + hydrogen atom, [H]	425
C-H	C=[C]N1CCOC(C(C)C)C1 + hydrogen atom, [H]	449
C-H	[CH]=CN1CCOC(C(C)C)C1 + hydrogen atom, [H]	470

C=CN1CCOC(C(F)(F)F)C1:

bond	radicals formed	bond dissociation enthalpy (kJ/mol)
C-H	C=CN1[CH]C(C(F)(F)F)OCC1 + hydrogen atom, [H]	386
C-H	C=CN1[CH]COC(C(F)(F)F)C1 + hydrogen atom, [H]	387
C-C	C=CN1C[CH]OCC1 + F[C](F)F	400
C-H	C=CN1CCO[C](C(F)(F)F)C1 + hydrogen atom, [H]	404
C-N	vinyl radical, [CH]=C + FC(F)(F)C1C[N]CCO1	405
C-H	C=CN1C[CH]OC(C(F)(F)F)C1 + hydrogen atom, [H]	409
C-H	C=[C]N1CCOC(C(F)(F)F)C1 + hydrogen atom, [H]	452
C-H	[CH]=CN1CCOC(C(F)(F)F)C1 + hydrogen atom, [H]	471
C-F	C=CN1CCOC([C](F)F)C1 + fluorine atom, [F]	533

C=CN1CCOC(C=O)C1:

bond	radicals formed	bond dissociation enthalpy (kJ/mol)
C-C	C=CN1C[CH]OCC1 + formyl radical, [CH]=O	336
C-H	C=CN1CCO[C](C=O)C1 + hydrogen atom, [H]	349
C-H	C=CN1CCOC([C]=O)C1 + hydrogen atom, [H]	377
C-H	C=CN1[CH]C(C=O)OCC1 + hydrogen atom, [H]	385
C-H	C=CN1[CH]COC(C=O)C1 + hydrogen atom, [H]	386
C-N	vinyl radical, [CH]=C + O=CC1C[N]CCO1	405
C-H	C=CN1C[CH]OC(C=O)C1 + hydrogen atom, [H]	408
C-H	C=[C]N1CCOC(C=O)C1 + hydrogen atom, [H]	451
C-H	[CH]=CN1CCOC(C=O)C1 + hydrogen atom, [H]	470